Computed isomers (gas phase, 298.15 K)

**C8H10N2O2 (±0.02 eV)**

| isomer | enthalpy above the lowest of these (eV) |
| --- | --- |
| NC(=O)c1cccc(CCO)n1 | 0.000 |
| CC(C)c1ccc(C(=O)O)nn1 | 0.907 |
| CCc1ccc(OC(C)=O)nn1 | 1.346 |
| CCc1ccc(C(=O)OC)nn1 | 1.547 |
| CC(=O)Nc1cc(C2CC2)on1 | 2.323 |
| CC(=O)Nc1cc(C2CC2)no1 | 2.333 |

**C7H7F3O3 (±0.01 eV)**

| isomer | enthalpy above the lowest of these (eV) |
| --- | --- |
| C=C(CO/C=C/C=O)OC(F)(F)F | 0.000 |
| C=C(CO/C=C\C=O)OC(F)(F)F | 0.117 |

**C9H14N2O3Si (±0.03 eV)**

| isomer | enthalpy above the lowest of these (eV) |
| --- | --- |
| COC(=O)c1cnnc([Si](C)(C)C)c1O | 0.000 |
| CN(C)[SiH2]OCc1ccc([N+](=O)[O-])cc1 | 1.849 |
| CN(C)CO[SiH2]c1ccc([N+](=O)[O-])cc1 | 2.557 |

**C10H9F3O2 (±0.011 eV)**

| isomer | enthalpy above the lowest of these (eV) |
| --- | --- |
| OOC/C=C/c1ccc(C(F)(F)F)cc1 | 0.000 |
| OOC/C=C\c1ccc(C(F)(F)F)cc1 | 0.083 |